# Calculated conformers (gas phase, atoms numbered as in the SMILES, hydrogens last, machine-learned potential, ±0.1 kcal/mol)

## CCC/C(CCO)=N/C

conformer: shape | energy above the lowest (kcal/mol)
- 1: C1-C2-C3-C4 -178°; C2-C3-C4-C5 -109°; C3-C4-C5-C6 69°; C4-C5-C6-O7 62°; C5-C6-O7-H21 -60° | 0.00
- 2: C1-C2-C3-C4 178°; C2-C3-C4-C5 -80°; C3-C4-C5-C6 -97°; C4-C5-C6-O7 176°; C5-C6-O7-H21 180° | 0.09
- 3: C1-C2-C3-C4 63°; C2-C3-C4-C5 73°; C3-C4-C5-C6 97°; C4-C5-C6-O7 -177°; C5-C6-O7-H21 -179° | 0.24
- 4: C1-C2-C3-C4 178°; C2-C3-C4-C5 -82°; C3-C4-C5-C6 -89°; C4-C5-C6-O7 -179°; C5-C6-O7-H21 -64° | 0.59
- 5: C1-C2-C3-C4 -65°; C2-C3-C4-C5 -77°; C3-C4-C5-C6 -89°; C4-C5-C6-O7 175°; C5-C6-O7-H21 64° | 0.71

## CCC/C(CCl)=N/C

- 1: C1-C2-C3-C4 178°; C2-C3-C4-C5 -65°; C3-C4-C5-Cl6 104° | 0.00
- 2: C1-C2-C3-C4 179°; C2-C3-C4-C5 -77°; C3-C4-C5-Cl6 -89° | 0.09
- 3: C1-C2-C3-C4 64°; C2-C3-C4-C5 75°; C3-C4-C5-Cl6 89° | 0.27
- 4: C1-C2-C3-C4 83°; C2-C3-C4-C5 -68°; C3-C4-C5-Cl6 101° | 2.13

## CCC/C(CCl)=N\C

- 1: C1-C2-C3-C4 178°; C2-C3-C4-C5 -107°; C3-C4-C5-Cl6 57° | 0.00
- 2: C1-C2-C3-C4 178°; C2-C3-C4-C5 -95°; C3-C4-C5-Cl6 -67° | 0.10
- 3: C1-C2-C3-C4 -61°; C2-C3-C4-C5 -56°; C3-C4-C5-Cl6 -53° | 0.31
- 4: C1-C2-C3-C4 -59°; C2-C3-C4-C5 105°; C3-C4-C5-Cl6 65° | 0.43
- 5: C1-C2-C3-C4 -64°; C2-C3-C4-C5 -67°; C3-C4-C5-Cl6 89° | 1.83

## CCC/C(CF)=N\C

- 1: C1-C2-C3-C4 179°; C2-C3-C4-C5 -98°; C3-C4-C5-F6 42° | 0.00
- 2: C1-C2-C3-C4 -63°; C2-C3-C4-C5 -61°; C3-C4-C5-F6 -39° | 0.23
- 3: C1-C2-C3-C4 60°; C2-C3-C4-C5 -104°; C3-C4-C5-F6 -49° | 0.66
- 4: C1-C2-C3-C4 -62°; C2-C3-C4-C5 113°; C3-C4-C5-F6 -42° | 0.68
- 5: C1-C2-C3-C4 64°; C2-C3-C4-C5 83°; C3-C4-C5-F6 -36° | 1.15

## CCC/C(CN)=N/C

- 1: C1-C2-C3-C4 177°; C2-C3-C4-C5 -78°; C3-C4-C5-N6 -101°; C4-C5-N6-H18 -56° | 0.00
- 2: C1-C2-C3-C4 179°; C2-C3-C4-C5 -80°; C3-C4-C5-N6 -87°; C4-C5-N6-H18 -64° | 0.13
- 3: C1-C2-C3-C4 -62°; C2-C3-C4-C5 -75°; C3-C4-C5-N6 -89°; C4-C5-N6-H18 -64° | 0.29
- 4: C1-C2-C3-C4 -64°; C2-C3-C4-C5 -64°; C3-C4-C5-N6 108°; C4-C5-N6-H18 -67° | 0.45
- 5: C1-C2-C3-C4 62°; C2-C3-C4-C5 -109°; C3-C4-C5-N6 -70°; C4-C5-N6-H18 175° | 1.01

## CCC/C(CN)=N\C

- 1: C1-C2-C3-C4 -178°; C2-C3-C4-C5 96°; C3-C4-C5-N6 -173°; C4-C5-N6-H18 -48° | 0.00
- 2: C1-C2-C3-C4 -180°; C2-C3-C4-C5 88°; C3-C4-C5-N6 69°; C4-C5-N6-H18 71° | 1.27